**Computed isomers (isolated molecules, 298.15 K, ±0.8 kJ/mol)**

C7H14N2O

isomer: ΔH relative to the lowest isomer listed (kJ/mol)
OC[C@@H]1C[C@@H]2CNC[C@@H]2N1: 0.0
OC[C@@H]1C[C@H]2CNC[C@H]2N1: 0.4
OC[C@@H]1C[C@H]2CNC[C@@H]2N1: 53.2
OC[C@@H]1C[C@@H]2CNC[C@H]2N1: 55.3

C12H12N5O6P

COC(=O)c1ncnnc1/C=N/O[P@@](C)CC(=O)Oc1ccno1: 0.0
COC(=O)c1ncnnc1/C=N\O[P@@](C)CC(=O)Oc1ccno1: 10.0

C3H6ClFO2

O[C@@H](F)[C@@H](O)CCl: 0.0
O[C@H](CCl)[C@@H](O)F: 0.4